Reaction energies, calculated (gas phase, 298.15 K, ±0.6 kcal/mol)

reaction                                                                                      type                                                                ΔH (kcal/mol)
CSC1CC(Br)C(Cl)CC1=O + Cl (hydrogen chloride) = CSC1CC(Br)CCC1=O + ClCl (chlorine)            reverse of the chlorination of a saturated carbon                   29.3
CSC1CC(Br)CCC1(O)O = CSC1CC(Br)CCC1=O + O (water)                                             reverse of the hydration of the carbonyl group                      11.2
CS(=O)C1CC(Br)CCC1=O + O (water) = CSC1CC(Br)CCC1=O + OO (hydrogen peroxide)                  reverse of the oxidation of the sulfur atom with hydrogen peroxide  52.4
CSC1CC(Br)CCC1=NO + O (water) = CSC1CC(Br)CCC1=O + NO (hydroxylamine)                         reverse of the oxime formation                                      13.3
CSC1C=CCCC1=O + Br (hydrogen bromide) = CSC1CC(Br)CCC1=O                                      reverse of the loss of hydrogen bromide                             -14.9
CSC1CC(Br)CCC1(O)C#N = CSC1CC(Br)CCC1=O + C#N (hydrogen cyanide)                              reverse of the addition of hydrogen cyanide to the carbonyl group   15.1
CSC1CC=CCC1=O + Br (hydrogen bromide) = CSC1CC(Br)CCC1=O                                      reverse of the loss of hydrogen bromide                             -15.5
CSC1CC(Br)CCC1O = CSC1CC(Br)CCC1=O + [H][H] (hydrogen)                                        reverse of the hydrogenation of the C=O bond                        19.3
CN=C(C)COCCl + O (water) = CC(=O)COCCl + CN (methylamine)                                     reverse of the imine formation with methylamine                     1.2
CC(O)COCCl = CC(=O)COCCl + [H][H] (hydrogen)                                                  reverse of the hydrogenation of the C=O bond                        17.5
CC(=O)COC(Cl)Cl + Cl (hydrogen chloride) = CC(=O)COCCl + ClCl (chlorine)                      reverse of the chlorination of a saturated carbon                   27.8
CC(COCCl)=NO + O (water) = CC(=O)COCCl + NO (hydroxylamine)                                   reverse of the oxime formation                                      11.8
COC(C)(O)COCCl = CC(=O)COCCl + CO (methanol)                                                  reverse of the addition of methanol to the carbonyl group           9.0
CC(O)(C#N)COCCl = CC(=O)COCCl + C#N (hydrogen cyanide)                                        reverse of the addition of hydrogen cyanide to the carbonyl group   12.7
CC=O (acetaldehyde) + CCOCCl = CC(=O)COCCl + C (methane)                                      reverse of the exchange of groups with methane                      -6.3
O=C(CCl)COCCl + Cl (hydrogen chloride) = CC(=O)COCCl + ClCl (chlorine)                        reverse of the chlorination of a saturated carbon                   24.1
CC(=O)CC(=O)O + COC(=O)CO = COC(=O)COC(=O)CC(C)=O + O (water)                                 reverse of the hydrolysis of the C(=O)-O bond                       -2.3
COC(=O)CC(C)=O + COC(C)=O (methyl acetate) = COC(=O)COC(=O)CC(C)=O + C (methane)              reverse of the exchange of groups with methane                      -2.8
COC(=O)COC(=O)CC(C)O = COC(=O)COC(=O)CC(C)=O + [H][H] (hydrogen)                              reverse of the hydrogenation of the C=O bond                        17.2
COC(=O)COC(=O)C(Cl)C(C)=O + Cl (hydrogen chloride) = COC(=O)COC(=O)CC(C)=O + ClCl (chlorine)  reverse of the chlorination of a saturated carbon                   23.7
CN=C(C)CC(=O)OCC(=O)OC + O (water) = COC(=O)COC(=O)CC(C)=O + CN (methylamine)                 reverse of the imine formation with methylamine                     1.0
COC(=O)COC(=O)CC(=O)CCl + Cl (hydrogen chloride) = COC(=O)COC(=O)CC(C)=O + ClCl (chlorine)    reverse of the chlorination of a saturated carbon                   24.8
COC(=O)COC(=O)CC(C)(O)OC = COC(=O)COC(=O)CC(C)=O + CO (methanol)                              reverse of the addition of methanol to the carbonyl group           12.0
CC(=O)CC(=O)OCC(=O)O + CO (methanol) = COC(=O)COC(=O)CC(C)=O + O (water)                      reverse of the hydrolysis of the C(=O)-O bond                       -5.4
NNC1(Cl)COC1 + Cl (hydrogen chloride) = NNC1COC1 + ClCl (chlorine)                            reverse of the chlorination of a saturated carbon                   35.7
NNC1COC1Cl + Cl (hydrogen chloride) = NNC1COC1 + ClCl (chlorine)                              reverse of the chlorination of a saturated carbon                   35.8
C#Cc1cc2cccc(Cl)c2o1 + Cl (hydrogen chloride) = C#Cc1cc2ccccc2o1 + ClCl (chlorine)            reverse of the chlorination of the aromatic ring                    27.3
C#Cc1cc2c(Cl)cccc2o1 + Cl (hydrogen chloride) = C#Cc1cc2ccccc2o1 + ClCl (chlorine)            reverse of the chlorination of the aromatic ring                    29.4
C#Cc1cc2ccc([N+](=O)[O-])cc2o1 + O (water) = C#Cc1cc2ccccc2o1 + O[N+](=O)[O-] (nitric acid)   reverse of the nitration of the aromatic ring with nitric acid      30.2
C#C (acetylene) + Cc1cc2ccccc2o1 = C#Cc1cc2ccccc2o1 + C (methane)                             reverse of the exchange of groups with methane                      -4.3
C=Cc1cc2ccccc2o1 = C#Cc1cc2ccccc2o1 + [H][H] (hydrogen)                                       reverse of the hydrogenation of the C#C bond to C=C                 45.0
C#Cc1cc2cc([N+](=O)[O-])ccc2o1 + O (water) = C#Cc1cc2ccccc2o1 + O[N+](=O)[O-] (nitric acid)   reverse of the nitration of the aromatic ring with nitric acid      30.5
N#CC(O)C=CC=CCO = O=CC=CC=CCO + C#N (hydrogen cyanide)                                        reverse of the addition of hydrogen cyanide to the carbonyl group   7.9
O=CC=CC1CC=CCC1CO = O=CC=CC=CCO + C=CC=C (1,3-butadiene)                                      reverse of the Diels-Alder reaction with 1,3-butadiene              36.0
O=CC=CC(Cl)CCO = O=CC=CC=CCO + Cl (hydrogen chloride)                                         reverse of the addition of hydrogen chloride to the C=C bond        10.5
O=CC1C=CC(CO)CC1 = O=CC=CC=CCO + C=C (ethylene)                                               reverse of the Diels-Alder reaction with ethylene                   36.3
O=CC=CC=CC=O + [H][H] (hydrogen) = O=CC=CC=CCO                                                reverse of the loss of hydrogen from the alcohol                    -14.8
CN=CC=CC=CCO + O (water) = O=CC=CC=CCO + CN (methylamine)                                     reverse of the imine formation with methylamine                     5.9
O=CC=CC(Br)C(Br)CO = O=CC=CC=CCO + BrBr (bromine)                                             reverse of the addition of bromine to the C=C bond                  24.3
O=CC1CC=CCC1C=CCO = O=CC=CC=CCO + C=CC=C (1,3-butadiene)                                      reverse of the Diels-Alder reaction with 1,3-butadiene              31.8